Bond dissociation enthalpy by substituent (calculated, gas phase, 298.15 K, ±1.9 kJ/mol):

| substituent | molecule | product | bond dissociation enthalpy (kJ/mol) |
| --- | --- | --- | --- |
| dihydroxyboryl | O=C(O)CC(CB(O)O)C(=O)O | O=C(O)C[C](CB(O)O)C(=O)O + [H] | 363 |
| dimethylamino | CN(C)CC(CC(=O)O)C(=O)O | CN(C)C[C](CC(=O)O)C(=O)O + [H] | 380 |
| H | CC(CC(=O)O)C(=O)O | C[C](CC(=O)O)C(=O)O + [H] | 385 |
| allyl | C=CCCC(CC(=O)O)C(=O)O | C=CCC[C](CC(=O)O)C(=O)O + [H] | 385 |
| carboxy | O=C(O)CC(CC(=O)O)C(=O)O | O=C(O)C[C](CC(=O)O)C(=O)O + [H] | 386 |
| 4-aminophenyl | Nc1ccc(CC(CC(=O)O)C(=O)O)cc1 | Nc1ccc(C[C](CC(=O)O)C(=O)O)cc1 + [H] | 388 |
| fluoro | O=C(O)CC(CF)C(=O)O | O=C(O)C[C](CF)C(=O)O + [H] | 390 |

| substituent | molecule | product | bond dissociation enthalpy (kJ/mol) |
| --- | --- | --- | --- |
| vinyl | C=CCC(=O)S | [CH2]C=C + O=[C]S | 276 |
| propynyl | CC#CCC(=O)S | [CH2]C#CC + O=[C]S | 288 |
| cyano | N#CCC(=O)S | [CH2]C#N + O=[C]S | 294 |
| methylthio | CSCC(=O)S | [CH2]SC + O=[C]S | 306 |
| amino | NCC(=O)S | [CH2]N + O=[C]S | 312 |
| carbamoyl | NC(=O)CC(=O)S | [CH2]C(N)=O + O=[C]S | 327 |
| hydroxy | O=C(S)CO | O=[C]S + [CH2]O | 328 |
| acetoxy | CC(=O)OCC(=O)S | [CH2]OC(C)=O + O=[C]S | 328 |
| fluoro | O=C(S)CF | O=[C]S + [CH2]F | 334 |
| methylsulfonyl | CS(=O)(=O)CC(=O)S | [CH2]S(C)(=O)=O + O=[C]S | 338 |
| cyclobutyl | O=C(S)CC1CCC1 | O=[C]S + [CH2]C1CCC1 | 338 |
| propargyl | C#CCCC(=O)S | C#CC[CH2] + O=[C]S | 343 |

| substituent | molecule | product | bond dissociation enthalpy (kJ/mol) |
| --- | --- | --- | --- |
| 2-thienyl | CC#CCC(C(=O)O)c1cccs1 | CC#CC[CH]c1cccs1 + O=[C]O | 320 |
| 4-(trifluoromethyl)phenyl | CC#CCC(C(=O)O)c1ccc(C(F)(F)F)cc1 | CC#CC[CH]c1ccc(C(F)(F)F)cc1 + O=[C]O | 336 |
| formyl | CC#CCC(C=O)C(=O)O | CC#CC[CH]C=O + O=[C]O | 339 |
| dimethylamino | CC#CCC(C(=O)O)N(C)C | CC#CC[CH]N(C)C + O=[C]O | 356 |
| methylthio | CC#CCC(SC)C(=O)O | CC#CC[CH]SC + O=[C]O | 358 |
| H | CC#CCCC(=O)O | [CH2]CC#CC + O=[C]O | 392 |